**Calculated bonds broken and formed (isolated molecules, 298.15 K, bond dissociation enthalpies in kcal/mol, ±0.5 kcal/mol)**

COCC=C[N+](=O)[O-] + N (ammonia) → CON + CC=C[N+](=O)[O-]
Broken: O-C in COCC=C[N+](=O)[O-] 69.9, N-H in N (ammonia) 107.2
Formed: O-N in CON 55.3, C-H in CC=C[N+](=O)[O-] 86.9
ΔH = 177.1 - 142.2 = 34.9 kcal/mol